**Calculated isomers (gas phase, 298.15 K)**

C13H20BN3O5 (±0.3 kcal/mol):

isomer: relative enthalpy (kcal/mol)
C[C@H](O[C@H]1CC[C@H]([C@@](O)(/C=N/O)c2ncccn2)C1)B(O)O: 0.0
C[C@H](O[C@H]1CC[C@@H]([C@@](O)(/C=N/O)c2ncccn2)C1)B(O)O: 1.5
C[C@H](O[C@H]1CC[C@@H]([C@](O)(/C=N\O)c2ncccn2)C1)B(O)O: 2.4
C[C@H](O[C@H]1CC[C@H]([C@](O)(/C=N\O)c2ncccn2)C1)B(O)O: 7.6

C13H19F2N3OS (±0.3 kcal/mol):

CN1CC[C@H]2C[C@@H](C(F)F)CC[C@]21COc1nncs1: 0.0
CN1CC[C@H]2C[C@H](C(F)F)CC[C@]21COc1nncs1: 0.9
CN1CC[C@H]2C[C@@H](C(F)F)CC[C@@]21COc1nncs1: 3.0
CN1CC[C@H]2C[C@H](C(F)F)CC[C@@]21COc1nncs1: 4.7

C7H13NS2 (±0.5 kcal/mol):

C1C[C@H]2SCS[C@@H]2CCN1: 0.0
C#CCCSSCN(C)C: 42.2

C9H11NO (±0.2 kcal/mol):

CC(=O)C/C=C(\C#N)C1CC1: 0.0
CC(=O)C/C=C(/C#N)C1CC1: 2.2

C8H13NO4S (±0.2 kcal/mol):

O=C(O)[C@]12CCO[C@@]1(CO)CSCN2: 0.0
O=C(O)[C@]12CCO[C@]1(CO)CSCN2: 6.9

C12H18F3N3O5 (±0.3 kcal/mol):

CCOCCC(=O)N1CO[C@H]2CN[C@@](C)(C(F)(F)F)[C@]21[N+](=O)[O-]: 0.0
CCOCCC(=O)N1CO[C@H]2CN[C@](C)(C(F)(F)F)[C@]21[N+](=O)[O-]: 0.1
CCOCCC(=O)N1CO[C@H]2CN[C@](C)(C(F)(F)F)[C@@]21[N+](=O)[O-]: 14.4
CCOCCC(=O)N1CO[C@H]2CN[C@@](C)(C(F)(F)F)[C@@]21[N+](=O)[O-]: 19.4

C12H25NSi (±0.6 kcal/mol):

C[Si](C)(C)[C@H]1C[C@H]2CCCCC[C@H]2N1: 0.0
C=C[C@H](N/C=C/[Si](C)(C)C)C(C)(C)C: 19.8

C7H18N2 (±0.4 kcal/mol):

CC(C)(C)CNCCN: 0.0
CCC(CCN)CCN: 0.9
CCC[C@H](N)CN(C)C: 6.6
CCC[C@H](CN)N(C)C: 9.6